# Electron affinities of radicals (computed, gas phase, 298.15 K, ±1.9 kJ/mol)

radical: anion | electron affinity (kJ/mol)
- [O]OC(=O)C=CC1CC1: O=C(C=CC1CC1)O[O-] | 221
- [O]B(O)C=CC(=O)O: O=C(O)C=CB([O-])O | 340
- [O]C(=O)C=CCCl: O=C([O-])C=CCCl | 358
- [O]C(=O)C=CCO: O=C([O-])C=CCO | 372
- [O]C(=O)C=CCc1ccccc1: O=C([O-])C=CCc1ccccc1 | 342
- O=C(O)C=C[S]: O=C(O)C=C[S-] | 318
- [O]C(=O)C=C[N+](=O)[O-]: O=C([O-])C=C[N+](=O)[O-] | 412